Calculated reaction enthalpies from bond strengths (isolated molecules, 298.15 K, bond dissociation enthalpies in kJ/mol, ±2 kJ/mol):

C=C(C=CC=O)C1CO1 + O (water) → C=C(O)C=CC=O + C1CO1 (ethylene oxide)
Broken: C-C in C=C(C=CC=O)C1CO1 396.6, O-H in O (water) 496.4
Formed: C-O in C=C(O)C=CC=O 411.0, C-H in C1CO1 (ethylene oxide) 434.8
ΔH = 893.0 - 845.8 = 47.2 kJ/mol

C=C(C=CF)CC#N + C (methane) → C=C(C=CF)CC + C#N (hydrogen cyanide)
Broken: C-C in C=C(C=CF)CC#N 453.2, C-H in C (methane) 438.0
Formed: C-C in C=C(C=CF)CC 326.2, C-H in C#N (hydrogen cyanide) 528.3
ΔH = 891.2 - 854.5 = 36.7 kJ/mol